A distorted molecule, calculated positions (Å) and forces (kJ/mol/Å, ±0.9). Atoms in the order of the SMILES, hydrogens last

CN(C)C[C@@H](Cl)S(C)(=O)=O:

Energy above the relaxed shape: 234.0 kJ/mol

C1: at (1.249, 0.398, 1.670); force (-0.7, 9.2, 3.9)
N2: at (0.652, -0.456, 0.651); force (-2.9, -1.2, -2.9)
C3: at (0.951, -1.854, 0.921); force (-1.4, -1.1, -1.9)
C4: at (1.066, -0.055, -0.686); force (7.3, 3.4, 11.4)
C5: at (-0.085, 0.082, -1.669); force (39.3, 4.4, 6.9)
Cl6: at (-0.914, -1.450, -2.006); force (-6.9, 10.6, 4.1)
S7: at (-1.289, 1.349, -1.191); force (329.0, 409.6, 263.3)
C8: at (-2.326, 0.621, 0.031); force (3.6, 27.2, 40.0)
O9: at (-0.283, 2.704, -0.395); force (-352.3, -493.9, -274.4)
O10: at (-2.080, 1.631, -2.350); force (-17.5, 34.7, -32.0)
H11: at (0.971, 1.433, 1.484); force (-1.4, -0.9, -3.5)
H12: at (0.870, 0.104, 2.648); force (0.3, -2.2, 0.1)
H13: at (2.345, 0.321, 1.692); force (1.2, -2.5, -0.6)
H14: at (0.561, -2.123, 1.901); force (0.4, 0.4, 0.4)
H15: at (2.032, -2.053, 0.913); force (0.2, -0.2, 0.2)
H16: at (0.475, -2.488, 0.177); force (0.8, -1.6, -0.5)
H17: at (1.539, 0.926, -0.645); force (-5.4, 3.8, -0.3)
H18: at (1.791, -0.755, -1.114); force (-2.8, -2.6, -3.7)
H19: at (0.278, 0.461, -2.625); force (-4.5, 3.5, 3.0)
H20: at (-2.953, 1.441, 0.376); force (2.5, -1.2, 2.0)
H21: at (-1.693, 0.233, 0.824); force (5.4, 1.5, 1.0)
H22: at (-2.925, -0.157, -0.426); force (5.8, -0.8, -16.3)